Calculated bonds broken and formed (isolated molecules, 298.15 K, bond dissociation enthalpies in kJ/mol, ±2 kJ/mol)

CN(C[SiH3])C(=O)CS(C)=O + [H][H] → CNC(=O)CS(C)=O + C[SiH3]
Broken: N-C in CN(C[SiH3])C(=O)CS(C)=O 356, H-H in [H][H] 435
Formed: N-H in CNC(=O)CS(C)=O 460, C-H in C[SiH3] 425
ΔH = 791 - 885 = -94 kJ/mol

CN(C[Si](C)(C)C)C(=O)CN + BrBr → NBr + CN(C[Si](C)(C)C)C(=O)CBr
Broken: N-C in CN(C[Si](C)(C)C)C(=O)CN 347, Br-Br in BrBr 192
Formed: N-Br in NBr 218, C-Br in CN(C[Si](C)(C)C)C(=O)CBr 275
ΔH = 539 - 493 = 46 kJ/mol

CN(Cc1ccc(F)cc1)C(=O)CF + C → CCN(C)C(=O)CF + Fc1ccccc1
Broken: C-C in CN(Cc1ccc(F)cc1)C(=O)CF 407, C-H in C 438
Formed: C-C in CCN(C)C(=O)CF 348, C-H in Fc1ccccc1 476
ΔH = 845 - 824 = 21 kJ/mol